# Calculated geometry (gas phase, Å, at the energy minimum)

## COC(=O)C(CCO)(OC)OC, C7H14O5

26
COC(=O)C(CCO)(OC)OC C7H14O5
O 0.3096 1.5361 1.7316
C 0.5046 -0.6900 3.0967
O 0.1490 -0.7023 1.7072
H 0.8879 -1.9802 -0.4648
H 1.5820 1.5064 -0.8912
H 0.9662 0.4673 -2.1708
H -0.3724 -1.3417 -2.5246
O -0.8948 1.5681 -0.7832
O -0.8840 -0.7466 -0.5986
H 0.4879 -1.7274 3.4081
C -2.1646 1.7228 -0.1625
H 2.4316 -0.4287 0.3659
H 3.0743 -0.4210 -1.2690
H -1.6234 -0.0740 -2.4239
H -0.2139 -0.1031 3.6620
H -2.6409 2.5618 -0.6588
H -2.7748 0.8284 -0.2864
H -2.0525 1.9482 0.8981
C 1.1635 0.5217 -1.1009
H 1.4956 -0.2622 3.2258
H -2.0013 -1.7435 -1.9460
C -0.1762 0.4495 -0.3700
O 1.7172 -1.8686 -0.9407
C 0.0978 0.5073 1.1462
C 2.1629 -0.5497 -0.6889
C -1.2311 -0.9785 -1.9611

Rotational constants (GHz): 1.005, 0.958, 0.664

## COC(=O)C(CNC(C)=O)(OC)OC, C8H15NO5

29
COC(=O)C(CNC(C)=O)(OC)OC C8H15NO5
O -1.1721 -1.3974 0.1129
H -0.6644 -2.5414 1.7842
H 0.6606 2.8806 -1.3619
C 0.0564 -2.0910 -2.3361
H -2.1024 -3.0133 0.8636
O -1.2640 1.1203 -0.7285
H -0.9057 -2.5502 -2.1102
N 0.3817 0.2599 1.8479
C -0.4646 2.3933 2.6250
C 0.0584 -0.8760 -0.3096
H -0.4810 -3.3592 0.2198
H -0.4715 -0.0805 2.2579
H -0.7544 1.8486 3.5213
H -0.3198 2.3717 -2.7598
O 0.7105 0.8584 -1.7723
C 1.0074 -0.5844 0.8599
C -0.2818 0.4728 -0.9722
C -1.0843 -2.6461 0.7811
C 0.5102 1.6214 1.7770
H 0.6888 -2.7993 -2.8610
O 0.7518 -1.7456 -1.1452
H -0.0249 3.3475 2.8951
H 1.4642 2.3678 -2.8728
H -0.0992 -1.2128 -2.9637
H 1.3197 -1.5297 1.2995
C 0.6115 2.2175 -2.2216
H -1.3555 2.5746 2.0234
H 1.8847 -0.0706 0.4779
O 1.3393 2.1632 1.0683

Rotational constants (GHz): 0.920, 0.627, 0.460